# Conformers of CC(C)/C=C\C=N/C=O, calculated (gas phase, atoms numbered as in the SMILES, hydrogens last, machine-learned potential, ±0.4 kJ/mol)

conformer,shape,ΔE (kJ/mol)
1,C1-C2-C4-C5 -122°; C4-C5-C6-N7 178°; C6-N7-C8-O9 73°,0.00
2,C1-C2-C4-C5 -126°; C4-C5-C6-N7 180°; C6-N7-C8-O9 71°,0.09
3,C1-C2-C4-C5 -128°; C4-C5-C6-N7 57°; C6-N7-C8-O9 -112°,11.79
4,C1-C2-C4-C5 65°; C4-C5-C6-N7 178°; C6-N7-C8-O9 74°,13.71
5,C1-C2-C4-C5 6°; C4-C5-C6-N7 177°; C6-N7-C8-O9 76°,14.48